Conformers, calculated (isolated molecules, atoms numbered as in the SMILES, hydrogens last, ±0.4 kJ/mol)

CC[C@H]1C[C@H](S)C(=O)O1:

conformer: shape | relative energy (kJ/mol)
1: C1-C2-C3-C4 -180°; C4-C5-S6-H19 -163° | 0.00
2: C1-C2-C3-C4 -60°; C4-C5-S6-H19 -163° | 3.35
3: C1-C2-C3-C4 -176°; C4-C5-S6-H19 -156° | 4.24
4: C1-C2-C3-C4 74°; C4-C5-S6-H19 -156° | 5.75
5: C1-C2-C3-C4 -54°; C4-C5-S6-H19 -157° | 6.08

19
CC[C@H]1C[C@H](S)C(=O)O1 conformer 1, 0.00 kJ/mol
C -1.8510 1.4827 1.4042
C -1.6337 0.2608 0.5244
C -0.1749 -0.0831 0.3500
C 0.1026 -1.2955 -0.5344
C 1.4568 -0.9613 -1.1388
S 2.7845 -1.5281 -0.0312
C 1.4509 0.5575 -1.1513
O 2.1699 1.2785 -1.7796
O 0.4897 1.0129 -0.3204
H -1.4235 1.3264 2.3947
H -2.9123 1.6908 1.5254
H -1.3781 2.3596 0.9676
H -2.1278 -0.6121 0.9584
H -2.0690 0.4179 -0.4646
H 0.3100 -0.1971 1.3225
H 0.0864 -2.2300 0.0230
H -0.6461 -1.3487 -1.3263
H 1.6172 -1.3491 -2.1392
H 3.7484 -0.7821 -0.5844

19
CC[C@H]1C[C@H](S)C(=O)O1 conformer 2, 3.35 kJ/mol
C -1.3155 1.0145 -1.7767
C -1.5753 0.9702 -0.2775
C -0.4671 0.3368 0.5385
C -0.1279 -1.1181 0.2192
C 1.3478 -1.1968 0.5790
S 1.5326 -1.5930 2.3457
C 1.8260 0.2263 0.3478
O 2.9565 0.5989 0.2265
O 0.7641 1.0578 0.3018
H -0.3918 1.5478 -1.9927
H -2.1295 1.5306 -2.2819
H -1.2436 0.0186 -2.2113
H -1.7268 1.9836 0.0956
H -2.4932 0.4178 -0.0636
H -0.6902 0.4374 1.6023
H -0.2481 -1.3141 -0.8455
H -0.7536 -1.8147 0.7736
H 1.9241 -1.8947 -0.0193
H 2.8114 -1.2089 2.4384

19
CC[C@H]1C[C@H](S)C(=O)O1 conformer 3, 4.24 kJ/mol
C 1.0875 -0.3647 -2.4279
C 1.2214 -0.0708 -0.9416
C 0.1902 -0.8022 -0.1047
C 0.2428 -0.4629 1.3867
C -0.7089 0.7202 1.4839
S -1.5413 0.8469 3.0798
C -1.6811 0.4712 0.3400
O -2.7551 0.9697 0.1769
O -1.1401 -0.4134 -0.5238
H 1.8353 0.1798 -3.0007
H 1.2225 -1.4285 -2.6240
H 0.1026 -0.0789 -2.7906
H 1.1290 1.0029 -0.7573
H 2.2089 -0.3697 -0.5829
H 0.2540 -1.8744 -0.2824
H -0.1427 -1.2922 1.9785
H 1.2527 -0.2336 1.7177
H -0.1946 1.6571 1.2656
H -2.5830 1.5436 2.6069

19
CC[C@H]1C[C@H](S)C(=O)O1 conformer 4, 5.75 kJ/mol
C 1.0849 -2.1872 -0.9433
C 1.2800 -0.7190 -0.5920
C 0.0390 0.1078 -0.8695
C -1.1078 -0.1012 0.1234
C -0.8154 0.9503 1.1837
S -2.2980 1.5781 1.9987
C -0.0828 2.0301 0.4016
O 0.1062 3.1642 0.7289
O 0.3688 1.5119 -0.7592
H 0.7957 -2.2995 -1.9884
H 0.3128 -2.6529 -0.3315
H 2.0064 -2.7454 -0.7917
H 1.5595 -0.6095 0.4588
H 2.0959 -0.2998 -1.1811
H -0.2845 -0.0429 -1.8981
H -2.0632 0.1167 -0.3525
H -1.1375 -1.1141 0.5168
H -0.1196 0.5716 1.9337
H -1.7403 2.7407 2.3616

CC[C@H]1C[C@@H](S)C(=O)O1:

1: C1-C2-C3-C4 -179°; C4-C5-S6-H19 153° | 0.00
2: C1-C2-C3-C4 65°; C4-C5-S6-H19 154° | 0.89
3: C1-C2-C3-C4 -60°; C4-C5-S6-H19 153° | 3.02

19
CC[C@H]1C[C@@H](S)C(=O)O1 conformer 1, 0.00 kJ/mol
C 1.4023 -2.4183 0.2431
C 0.0829 -1.6799 0.4114
C 0.0251 -0.3948 -0.3774
C -1.2721 0.3945 -0.2364
C -0.7969 1.8210 -0.4605
S -1.8132 3.0763 0.3412
C 0.6251 1.7825 0.0807
O 1.3034 2.7064 0.4196
O 1.0524 0.5024 0.1106
H 2.2324 -1.7986 0.5752
H 1.4090 -3.3387 0.8235
H 1.5716 -2.6788 -0.8017
H -0.7496 -2.3061 0.0820
H -0.0902 -1.4408 1.4623
H 0.2487 -0.5870 -1.4308
H -2.0336 0.0699 -0.9407
H -1.6584 0.2885 0.7785
H -0.7199 2.0339 -1.5289
H -0.8187 3.9675 0.4483

19
CC[C@H]1C[C@@H](S)C(=O)O1 conformer 2, 0.89 kJ/mol
C 0.9931 -1.5931 -1.9018
C 0.6508 -1.6120 -0.4184
C 0.6301 -0.2201 0.1659
C -0.4511 0.7062 -0.3845
C -0.7041 1.6260 0.7994
S -2.3609 2.3363 0.8416
C -0.4211 0.7194 1.9884
O -0.7766 0.8654 3.1203
O 0.3425 -0.3162 1.5808
H 1.9509 -1.1026 -2.0769
H 1.0617 -2.6051 -2.2938
H 0.2350 -1.0644 -2.4788
H 1.3792 -2.2079 0.1318
H -0.3276 -2.0668 -0.2546
H 1.6164 0.2432 0.0699
H -0.1380 1.2297 -1.2839
H -1.3516 0.1295 -0.6037
H 0.0415 2.4238 0.8284
H -2.3703 2.5088 2.1699

19
CC[C@H]1C[C@@H](S)C(=O)O1 conformer 3, 3.02 kJ/mol
C 0.4582 -2.2784 -0.2919
C 1.4255 -1.2516 0.2795
C 0.8302 0.1259 0.4856
C 0.2913 0.8335 -0.7547
C -0.7932 1.7187 -0.1601
S -2.1251 2.1246 -1.3056
C -1.2707 0.8998 1.0307
O -2.3081 0.9969 1.6166
O -0.3100 0.0161 1.3713
H 0.1183 -2.0101 -1.2908
H 0.9427 -3.2504 -0.3625
H -0.4161 -2.3823 0.3476
H 1.8021 -1.5995 1.2422
H 2.2933 -1.1363 -0.3740
H 1.5599 0.7649 0.9887
H 1.0679 1.3854 -1.2783
H -0.1603 0.1188 -1.4417
H -0.3593 2.6354 0.2448
H -3.0466 2.2887 -0.3475

CN(C)/C=N/C(=O)CS(C)(=O)=O:

1: C1-N2-C4-N5 177°; C4-N5-C6-O7 -18°; N5-C6-C8-S9 -107°; C6-C8-S9-C10 -71° | 0.00
2: C1-N2-C4-N5 175°; C4-N5-C6-O7 -20°; N5-C6-C8-S9 -105°; C6-C8-S9-C10 -72° | 0.00
3: C1-N2-C4-N5 -179°; C4-N5-C6-O7 -1°; N5-C6-C8-S9 -107°; C6-C8-S9-C10 -69° | 0.86
4: C1-N2-C4-N5 -1°; C4-N5-C6-O7 -18°; N5-C6-C8-S9 -63°; C6-C8-S9-C10 81° | 4.12

CN(C)/C=N\C(=O)CS(C)(=O)=O:

1: C1-N2-C4-N5 -3°; C4-N5-C6-O7 -29°; N5-C6-C8-S9 -122°; C6-C8-S9-C10 -71° | 0.00
2: C1-N2-C4-N5 -3°; C4-N5-C6-O7 -34°; N5-C6-C8-S9 -73°; C6-C8-S9-C10 -166° | 14.47

O=C(O)N(c1ccc(C(F)(F)F)cc1)[N+](=O)[O-]:

1: O1-C2-O3-H18 -180°; O1-C2-N4-C5 1°; C2-N4-C5-C6 85°; C7-C8-C9-F10 -111°; C2-N4-N15-O16 -179°; hydrogen bond O3-H···O17 1.66 Å | 0.00
2: O1-C2-O3-H18 1°; O1-C2-N4-C5 -150°; C2-N4-C5-C6 -121°; C7-C8-C9-F10 -47°; C2-N4-N15-O16 -144° | 15.61
3: O1-C2-O3-H18 2°; O1-C2-N4-C5 18°; C2-N4-C5-C6 -121°; C7-C8-C9-F10 -168°; C2-N4-N15-O16 -145° | 16.67
4: O1-C2-O3-H18 -174°; O1-C2-N4-C5 -131°; C2-N4-C5-C6 44°; C7-C8-C9-F10 -103°; C2-N4-N15-O16 -136° | 32.11

C(=C/c1cnsn1)/c1cnccn1:

1: C1-C2-C3-C4 -30°; C2-C1-C8-C9 171° | 0.00
2: C1-C2-C3-C4 -170°; C2-C1-C8-C9 41° | 2.79

19
C(=C/c1cnsn1)/c1cnccn1 conformer 1, 0.00 kJ/mol
C 0.6867 0.7392 1.2612
C -0.4328 0.4860 1.9624
C -1.6899 -0.1578 1.5821
C -2.3495 -0.2064 0.3176
N -3.5262 -0.7986 0.3447
S -3.7797 -1.2718 1.8841
N -2.4123 -0.7136 2.5515
C 1.0712 0.3561 -0.0971
C 2.2278 0.9187 -0.6533
N 2.6739 0.6066 -1.8663
C 1.9554 -0.2956 -2.5355
C 0.8105 -0.8683 -1.9919
N 0.3612 -0.5503 -0.7810
H 1.4572 1.2868 1.7905
H -0.4322 0.8050 2.9968
H -1.9680 0.1942 -0.6049
H 2.8041 1.6433 -0.0917
H 2.3004 -0.5699 -3.5229
H 0.2423 -1.6037 -2.5463

19
C(=C/c1cnsn1)/c1cnccn1 conformer 2, 2.79 kJ/mol
C 1.3090 -0.6868 -0.3987
C 1.4212 -0.8097 0.9337
C 0.4771 -0.4516 1.9884
C 0.8242 -0.4452 3.3710
N -0.1708 -0.1389 4.1819
S -1.4707 0.1168 3.2381
N -0.8026 -0.1519 1.7874
C 0.2454 -0.0599 -1.1976
C -0.3784 1.1426 -0.8474
N -1.3045 1.7147 -1.6092
C -1.6196 1.0678 -2.7344
C -0.9867 -0.1105 -3.1039
N -0.0402 -0.6721 -2.3524
H 2.0950 -1.1253 -1.0008
H 2.3216 -1.2857 1.3024
H 1.8029 -0.6640 3.7717
H -0.1079 1.6558 0.0639
H -2.3803 1.5115 -3.3620
H -1.2349 -0.6076 -4.0320